## Isomers of C11H9NOS2, calculated (gas phase, 298.15 K, ±0.7 kcal/mol)

{"isomer": "C=Cc1ccncc1Sc1coc(S)c1", "delta_h_relative_to_the_lowest_isomer_listed_kcal_per_mol": 4.8}
{"isomer": "Oc1cnccc1C[C@@H]1Sc2ccsc21", "delta_h_relative_to_the_lowest_isomer_listed_kcal_per_mol": 0.0}